Conformers, computed (isolated molecules, atoms numbered as in the SMILES, hydrogens last, from a machine-learned potential, ±0.4 kJ/mol)

**C[C@](O)(/C=N\O)C[C@H]1NCC[C@@]1(N)F**

conformer,shape,energy above the lowest (kJ/mol)
1,C1-C2-O3-H18 165°; C1-C2-C4-N5 -70°; C4-N5-O6-H20 180°; C1-C2-C7-C8 177°; C2-C7-C8-N9 66°; hydrogen bond O3-H···N9 1.98 Å,0.0
2,C1-C2-O3-H18 158°; C1-C2-C4-N5 85°; C4-N5-O6-H20 12°; C1-C2-C7-C8 -177°; C2-C7-C8-N9 68°; hydrogen bond O3-H···N9 1.88 Å; hydrogen bond O6-H···O3 1.76 Å,7.8
3,C1-C2-O3-H18 167°; C1-C2-C4-N5 151°; C4-N5-O6-H20 -176°; C1-C2-C7-C8 -176°; C2-C7-C8-N9 66°; hydrogen bond O3-H···N9 2.04 Å,13.8
4,C1-C2-O3-H18 65°; C1-C2-C4-N5 -69°; C4-N5-O6-H20 180°; C1-C2-C7-C8 -102°; C2-C7-C8-N9 53°; hydrogen bond O3-H···N9 2.04 Å,14.0
5,C1-C2-O3-H18 164°; C1-C2-C4-N5 -71°; C4-N5-O6-H20 176°; C1-C2-C7-C8 177°; C2-C7-C8-N9 67°; hydrogen bond O3-H···N9 1.99 Å,15.4

**CO[C@H]1NC[C@H](O)CC[C@H]1Sc1ccccc1C(C)=O**

conformer,shape,energy above the lowest (kJ/mol)
1,C1-O2-C3-N4 67°; C5-C6-O7-H29 -28°; C9-C10-S11-C12 -74°; C10-S11-C12-C13 -72°; C16-C17-C18-C19 -133°; hydrogen bond O7-H···N4 2.03 Å,0.0
2,C1-O2-C3-N4 159°; C5-C6-O7-H29 177°; C9-C10-S11-C12 -84°; C10-S11-C12-C13 106°; C16-C17-C18-C19 127°,12.0
3,C1-O2-C3-N4 -64°; C5-C6-O7-H29 -75°; C9-C10-S11-C12 -173°; C10-S11-C12-C13 -103°; C16-C17-C18-C19 -90°,12.5